Vibrations, computed (isolated molecules, harmonic):

C=CCC(=O)C(=O)OC(C)=O, C7H8O4

Harmonic vibrations (cm^-1): 29, 43, 72, 81, 94, 118, 164, 171, 280, 303, 365, 388, 407, 560, 573, 586, 620, 668, 743, 828, 922, 931, 947, 966, 1009, 1018, 1036, 1075, 1141, 1207, 1239, 1259, 1325, 1372, 1412, 1440, 1472, 1478, 1485, 1701, 1784, 1822, 1840, 3019, 3068, 3091, 3145, 3147, 3179, 3188, 3242
Zero-point energy: 371 kJ/mol
Entropy at 298.15 K (vibrations below 60 cm^-1 counted as 60): 459.2 J/(mol K)
Rotational constants (GHz): 2.241, 0.641, 0.561

C#C/C(O)=C/C(=O)C[S@](C)=O, C7H8O3S

Harmonic vibrations (cm^-1): 31, 65, 70, 124, 137, 175, 216, 249, 291, 308, 320, 355, 425, 440, 538, 588, 668, 676, 679, 691, 705, 762, 822, 873, 924, 926, 950, 957, 995, 1093, 1150, 1188, 1228, 1272, 1337, 1402, 1440, 1447, 1462, 1476, 1635, 1664, 2179, 3047, 3072, 3144, 3154, 3161, 3226, 3244, 3459
Zero-point energy: 362 kJ/mol
Entropy at 298.15 K (vibrations below 60 cm^-1 counted as 60): 453.5 J/(mol K)
Rotational constants (GHz): 1.660, 0.560, 0.474

C#C/C(O)=C\C(=O)C[S@](C)=O, C7H8O3S

Harmonic vibrations (cm^-1): 25, 28, 74, 119, 137, 174, 204, 218, 264, 270, 309, 355, 383, 407, 434, 528, 602, 648, 663, 672, 685, 708, 758, 813, 864, 885, 952, 956, 993, 1075, 1137, 1195, 1227, 1249, 1301, 1339, 1430, 1442, 1447, 1474, 1656, 1729, 2163, 3048, 3068, 3141, 3156, 3161, 3212, 3458, 3825
Zero-point energy: 359 kJ/mol
Entropy at 298.15 K (vibrations below 60 cm^-1 counted as 60): 461.8 J/(mol K)
Rotational constants (GHz): 1.793, 0.549, 0.477

CC(C)[C@H]1CCO1, C6H12O

Harmonic vibrations (cm^-1): 86, 104, 184, 222, 243, 309, 346, 448, 470, 712, 809, 871, 913, 932, 956, 974, 987, 1024, 1033, 1102, 1150, 1175, 1197, 1218, 1235, 1258, 1293, 1320, 1350, 1361, 1403, 1417, 1424, 1494, 1496, 1498, 1511, 1520, 1538, 2995, 3027, 3028, 3032, 3041, 3080, 3099, 3100, 3104, 3114, 3127, 3147
Zero-point energy: 451 kJ/mol
Entropy at 298.15 K (vibrations below 60 cm^-1 counted as 60): 361.6 J/(mol K)
Rotational constants (GHz): 4.788, 1.945, 1.497

C[C@H](CC=O)CCC=O, C7H12O2

Harmonic vibrations (cm^-1): 70, 106, 112, 137, 148, 179, 235, 247, 265, 348, 398, 450, 660, 668, 702, 724, 834, 875, 920, 935, 985, 1011, 1025, 1083, 1116, 1146, 1182, 1213, 1264, 1295, 1319, 1347, 1392, 1405, 1412, 1416, 1422, 1424, 1448, 1450, 1485, 1507, 1509, 1771, 1778, 2937, 2940, 3008, 3020, 3028, 3033, 3041, 3070, 3076, 3082, 3103, 3113
Zero-point energy: 472 kJ/mol
Entropy at 298.15 K (vibrations below 60 cm^-1 counted as 60): 414.4 J/(mol K)
Rotational constants (GHz): 1.959, 1.398, 1.059

O=C(O)[C@H]1C[C@@H](C(F)(F)F)CCC1=O, C8H9F3O3

Harmonic vibrations (cm^-1): 43, 57, 84, 96, 118, 170, 185, 239, 256, 297, 316, 396, 427, 460, 498, 503, 568, 577, 600, 643, 673, 708, 733, 791, 855, 862, 921, 930, 1007, 1013, 1075, 1098, 1110, 1138, 1145, 1181, 1188, 1220, 1255, 1275, 1283, 1310, 1323, 1346, 1357, 1367, 1386, 1428, 1434, 1479, 1502, 1517, 1782, 1827, 3034, 3041, 3050, 3057, 3070, 3115, 3122, 3129, 3767
Zero-point energy: 451 kJ/mol
Entropy at 298.15 K (vibrations below 60 cm^-1 counted as 60): 470.8 J/(mol K)
Rotational constants (GHz): 1.249, 0.409, 0.346